Conformers, computed (isolated molecules, atoms numbered as in the SMILES, hydrogens last, ±0.4 kJ/mol)

**CS[C@@H](C=O)/C=C\c1ccc(N)cc1**

{"conformer": "1", "shape": "C1-S2-C3-C4 68°; S2-C3-C4-O5 -99°; S2-C3-C6-C7 103°; C6-C7-C8-C9 147°; C10-C11-N12-H24 -26°", "energy_above_the_lowest_kj_per_mol": 0.0}
{"conformer": "2", "shape": "C1-S2-C3-C4 -73°; S2-C3-C4-O5 103°; S2-C3-C6-C7 99°; C6-C7-C8-C9 -36°; C10-C11-N12-H24 157°", "energy_above_the_lowest_kj_per_mol": 0.4}
{"conformer": "3", "shape": "C1-S2-C3-C4 -69°; S2-C3-C4-O5 103°; S2-C3-C6-C7 104°; C6-C7-C8-C9 -132°; C10-C11-N12-H24 157°", "energy_above_the_lowest_kj_per_mol": 9.2}
{"conformer": "4", "shape": "C1-S2-C3-C4 162°; S2-C3-C4-O5 123°; S2-C3-C6-C7 110°; C6-C7-C8-C9 -134°; C10-C11-N12-H24 -157°", "energy_above_the_lowest_kj_per_mol": 9.8}
{"conformer": "5", "shape": "C1-S2-C3-C4 -71°; S2-C3-C4-O5 104°; S2-C3-C6-C7 77°; C6-C7-C8-C9 52°; C10-C11-N12-H24 -27°", "energy_above_the_lowest_kj_per_mol": 10.9}

**Cc1ccc2cc(S)oc2c1**

{"conformer": "1", "shape": "C6-C7-S8-H18 122°", "energy_above_the_lowest_kj_per_mol": 0.0}
{"conformer": "2", "shape": "C6-C7-S8-H18 4°", "energy_above_the_lowest_kj_per_mol": 5.3}

19
Cc1ccc2cc(S)oc2c1 conformer 1, 0.0 kJ/mol
C 0.97 0.72 2.94
C 0.67 0.45 1.49
C 1.63 0.77 0.51
C 1.40 0.57 -0.84
C 0.17 0.03 -1.23
C -0.45 -0.35 -2.47
C -1.67 -0.83 -2.15
S -2.98 -1.35 -3.18
O -1.90 -0.80 -0.80
C -0.77 -0.28 -0.24
C -0.55 -0.09 1.11
H 0.84 1.78 3.17
H 2.00 0.45 3.18
H 0.31 0.15 3.59
H 2.58 1.19 0.83
H 2.15 0.82 -1.57
H -0.04 -0.28 -3.47
H -3.06 -2.60 -2.70
H -1.30 -0.36 1.84

19
Cc1ccc2cc(S)oc2c1 conformer 2, 5.3 kJ/mol
C -1.61 1.87 -2.07
C -0.76 1.12 -1.09
C 0.46 1.66 -0.66
C 1.30 0.99 0.23
C 0.90 -0.26 0.69
C 1.44 -1.25 1.59
C 0.53 -2.26 1.61
S 0.44 -3.80 2.43
O -0.55 -2.01 0.81
C -0.32 -0.78 0.25
C -1.16 -0.13 -0.63
H -1.36 1.60 -3.10
H -1.47 2.95 -1.97
H -2.67 1.65 -1.92
H 0.76 2.63 -1.02
H 2.23 1.43 0.55
H 2.37 -1.22 2.14
H 1.57 -3.61 3.12
H -2.10 -0.57 -0.94

**NC(=O)CC(=O)Cc1cccs1**

{"conformer": "1", "shape": "H13-N1-C2-O3 8°; N1-C2-C4-C5 39°; C2-C4-C5-O6 -35°; C4-C5-C7-C8 52°; C5-C7-C8-C9 -109°; hydrogen bond N1-H···O6 2.00 Å", "energy_above_the_lowest_kj_per_mol": 0.0}
{"conformer": "2", "shape": "H13-N1-C2-O3 -167°; N1-C2-C4-C5 -42°; C2-C4-C5-O6 44°; C4-C5-C7-C8 66°; C5-C7-C8-C9 60°; hydrogen bond N1-H···O6 2.03 Å", "energy_above_the_lowest_kj_per_mol": 1.4}
{"conformer": "3", "shape": "H13-N1-C2-O3 -8°; N1-C2-C4-C5 -47°; C2-C4-C5-O6 55°; C4-C5-C7-C8 62°; C5-C7-C8-C9 53°; hydrogen bond N1-H···O6 2.07 Å", "energy_above_the_lowest_kj_per_mol": 1.5}
{"conformer": "4", "shape": "H13-N1-C2-O3 -170°; N1-C2-C4-C5 -100°; C2-C4-C5-O6 108°; C4-C5-C7-C8 -57°; C5-C7-C8-C9 99°", "energy_above_the_lowest_kj_per_mol": 2.1}

**C#CCCO[C@@H]1NCCC[C@@H]1C(=O)N[C@@H]1C[C@@H]2C[C@@H]2CC[C@@H]1SC**

{"conformer": "1", "shape": "C2-C3-C4-O5 60°; C3-C4-O5-C6 94°; C4-O5-C6-N7 -71°; C10-C11-C12-O13 179°; C11-C12-N14-C15 -166°; O5 on C6 axial; C12 on C11 equatorial", "energy_above_the_lowest_kj_per_mol": 0.0}
{"conformer": "2", "shape": "C2-C3-C4-O5 -70°; C3-C4-O5-C6 -91°; C4-O5-C6-N7 -85°; C10-C11-C12-O13 179°; C11-C12-N14-C15 -172°; O5 on C6 axial; C12 on C11 equatorial", "energy_above_the_lowest_kj_per_mol": 18.4}
{"conformer": "3", "shape": "C2-C3-C4-O5 57°; C3-C4-O5-C6 160°; C4-O5-C6-N7 -69°; C10-C11-C12-O13 103°; C11-C12-N14-C15 -168°; hydrogen bond N14-H···O5 2.02 Å", "energy_above_the_lowest_kj_per_mol": 19.7}
{"conformer": "4", "shape": "C2-C3-C4-O5 -66°; C3-C4-O5-C6 173°; C4-O5-C6-N7 -69°; C10-C11-C12-O13 25°; C11-C12-N14-C15 -172°; hydrogen bond N14-H···O5 1.98 Å", "energy_above_the_lowest_kj_per_mol": 27.2}
{"conformer": "5", "shape": "C2-C3-C4-O5 176°; C3-C4-O5-C6 107°; C4-O5-C6-N7 -62°; C10-C11-C12-O13 99°; C11-C12-N14-C15 -175°; hydrogen bond N14-H···O5 1.95 Å", "energy_above_the_lowest_kj_per_mol": 31.0}

**C#CCCO[C@@H]1NCCC[C@@H]1C(=O)N[C@@H]1C[C@@H]2C[C@@H]2CC[C@H]1SC**

{"conformer": "1", "shape": "C2-C3-C4-O5 -65°; C3-C4-O5-C6 175°; C4-O5-C6-N7 -61°; C10-C11-C12-O13 76°; C11-C12-N14-C15 171°; O5 on C6 axial; C12 on C11 equatorial; hydrogen bond N14-H···O5 1.93 Å", "energy_above_the_lowest_kj_per_mol": 0.0}
{"conformer": "2", "shape": "C2-C3-C4-O5 65°; C3-C4-O5-C6 -170°; C4-O5-C6-N7 -64°; C10-C11-C12-O13 86°; C11-C12-N14-C15 170°; O5 on C6 axial; C12 on C11 equatorial; hydrogen bond N14-H···O5 1.96 Å", "energy_above_the_lowest_kj_per_mol": 2.6}
{"conformer": "3", "shape": "C2-C3-C4-O5 67°; C3-C4-O5-C6 -166°; C4-O5-C6-N7 -64°; C10-C11-C12-O13 -6°; C11-C12-N14-C15 165°; O5 on C6 axial; C12 on C11 equatorial", "energy_above_the_lowest_kj_per_mol": 11.5}
{"conformer": "4", "shape": "C2-C3-C4-O5 54°; C3-C4-O5-C6 174°; C4-O5-C6-N7 -78°; C10-C11-C12-O13 -23°; C11-C12-N14-C15 170°", "energy_above_the_lowest_kj_per_mol": 21.4}
{"conformer": "5", "shape": "C2-C3-C4-O5 -71°; C3-C4-O5-C6 -90°; C4-O5-C6-N7 -60°; C10-C11-C12-O13 92°; C11-C12-N14-C15 177°; hydrogen bond N14-H···O5 2.08 Å", "energy_above_the_lowest_kj_per_mol": 23.3}

**C#CCCO[C@@H]1NCCC[C@@H]1C(=O)N[C@H]1C[C@@H]2C[C@@H]2CC[C@@H]1SC**

{"conformer": "1", "shape": "C2-C3-C4-O5 56°; C3-C4-O5-C6 100°; C4-O5-C6-N7 -66°; C10-C11-C12-O13 86°; C11-C12-N14-C15 170°; O5 on C6 axial; C12 on C11 equatorial; hydrogen bond N14-H···O5 1.92 Å", "energy_above_the_lowest_kj_per_mol": 0.0}
{"conformer": "2", "shape": "C2-C3-C4-O5 65°; C3-C4-O5-C6 176°; C4-O5-C6-N7 -64°; C10-C11-C12-O13 -48°; C11-C12-N14-C15 166°", "energy_above_the_lowest_kj_per_mol": 3.6}
{"conformer": "3", "shape": "C2-C3-C4-O5 53°; C3-C4-O5-C6 60°; C4-O5-C6-N7 177°; C10-C11-C12-O13 92°; C11-C12-N14-C15 -175°; O5 on C6 equatorial; C12 on C11 axial; hydrogen bond N14-H···N7 2.03 Å", "energy_above_the_lowest_kj_per_mol": 5.9}
{"conformer": "4", "shape": "C2-C3-C4-O5 -67°; C3-C4-O5-C6 -102°; C4-O5-C6-N7 -56°; C10-C11-C12-O13 72°; C11-C12-N14-C15 176°; hydrogen bond N14-H···O5 2.11 Å", "energy_above_the_lowest_kj_per_mol": 11.6}
{"conformer": "5", "shape": "C2-C3-C4-O5 179°; C3-C4-O5-C6 90°; C4-O5-C6-N7 -161°; C10-C11-C12-O13 38°; C11-C12-N14-C15 -169°; O5 on C6 equatorial; C12 on C11 axial; hydrogen bond N14-H···O5 1.92 Å", "energy_above_the_lowest_kj_per_mol": 13.5}